One bond to hydrogen stretched or pressed, calculated positions (Å) and forces (eV/Å, ±0.009). Atoms in the order of the SMILES, hydrogens last

molecule,bond,relaxed length (Å),length (Å),"force on H, away from its neighbour (eV/Å)",energy above the relaxed shape (eV)
CC[C@H](C)OC(=O)Cc1ccc([N+](=O)[O-])cc1,C16–H31,1.08,0.95,6.75,0.38
CN(C)[C@H]1CCN=N1,C5–H16,1.09,0.96,6.39,0.36
CO/C=C/[C@H]1C[C@H]1C(N)=O,C7–H19,1.08,1.30,-4.08,0.54
CC(=O)NCO[SiH2]c1ccco1,N4–H16,1.00,0.88,8.12,0.43
O=C(O)C(Cc1ccccc1)C(=O)O,C5–H17,1.09,1.30,-3.98,0.53
CC(=O)O[C@H]1C[C@H]1/C=C\c1ccccc1,C1–H16,1.08,0.95,6.51,0.37

CC[C@H](C)OC(=O)Cc1ccc([N+](=O)[O-])cc1:

atom x y z Fx Fy Fz
C1 -0.15 1.60 1.96 0.00 -0.01 0.02
C2 1.36 1.55 2.18 0.00 0.00 0.00
C3 1.97 0.22 1.77 0.01 -0.01 0.00
C4 3.45 0.14 2.03 -0.01 0.02 -0.01
O5 1.72 0.09 0.35 -0.01 0.02 -0.01
C6 1.61 -1.16 -0.13 0.00 0.02 -0.02
O7 1.76 -2.16 0.52 0.00 -0.04 0.02
C8 1.20 -1.13 -1.58 -0.03 0.01 0.02
C9 -0.28 -0.84 -1.67 0.01 -0.04 0.00
C10 -0.73 0.44 -1.99 0.00 0.01 0.01
C11 -2.09 0.73 -2.02 -0.05 0.01 -0.01
C12 -2.98 -0.29 -1.71 0.13 0.08 -0.02
N13 -4.42 0.01 -1.74 0.02 0.03 -0.01
O14 -4.76 1.15 -2.01 0.00 0.02 -0.01
O15 -5.19 -0.91 -1.48 0.02 -0.06 0.02
C16 -2.57 -1.57 -1.39 4.35 4.64 -1.39
C17 -1.21 -1.84 -1.37 0.07 0.09 -0.03
H18 -0.40 1.47 0.91 0.00 0.00 -0.01
H19 -0.65 0.81 2.53 0.01 0.01 0.00
H20 -0.56 2.55 2.30 0.00 0.00 0.00
H21 1.59 1.71 3.23 -0.01 0.00 0.00
H22 1.85 2.34 1.61 0.00 0.00 0.00
H23 1.45 -0.60 2.27 0.00 0.01 0.00
H24 3.65 0.26 3.09 0.01 0.00 0.01
H25 3.97 0.94 1.49 0.01 0.00 0.00
H26 3.85 -0.82 1.70 0.00 -0.01 0.00
H27 1.77 -0.37 -2.11 0.01 0.01 -0.01
H28 1.42 -2.11 -2.00 0.01 -0.01 0.00
H29 -0.02 1.22 -2.21 -0.01 -0.01 0.00
H30 -2.46 1.71 -2.26 0.01 0.00 0.00
H31 -3.21 -2.24 -1.19 -4.55 -4.78 1.43
H32 -0.86 -2.83 -1.11 -0.02 0.00 0.00

CN(C)[C@H]1CCN=N1:

atom x y z Fx Fy Fz
C1 1.30 0.13 -0.97 -0.04 -0.01 0.00
N2 -0.09 -0.30 -1.07 0.01 0.01 -0.02
C3 -0.77 0.38 -2.16 -0.03 0.00 -0.01
C4 -0.82 -0.21 0.18 0.14 0.03 0.02
C5 -0.24 -1.04 1.32 4.48 3.07 -2.81
C6 0.35 0.01 2.25 0.11 0.03 -0.08
N7 -0.15 1.32 1.75 -0.01 0.00 0.00
N8 -0.79 1.21 0.70 0.00 0.02 -0.01
H9 1.79 -0.08 -1.92 0.00 0.00 0.00
H10 1.40 1.20 -0.76 0.00 0.00 -0.01
H11 1.81 -0.44 -0.20 0.01 -0.01 0.01
H12 -0.27 0.14 -3.09 0.01 0.00 0.00
H13 -1.80 0.02 -2.23 0.02 0.01 0.00
H14 -0.79 1.47 -2.04 0.00 0.01 0.00
H15 -1.86 -0.44 -0.04 -0.04 -0.01 0.00
H16 -0.94 -1.52 1.76 -4.70 -3.20 2.92
H17 0.49 -1.76 0.95 0.08 0.07 -0.05
H18 0.05 -0.08 3.29 -0.02 -0.01 0.03
H19 1.44 0.07 2.22 -0.02 0.01 0.01

CO/C=C/[C@H]1C[C@H]1C(N)=O:

atom x y z Fx Fy Fz
C1 -2.96 0.74 -1.29 0.03 -0.02 -0.02
O2 -2.67 1.63 -0.23 0.00 0.01 0.02
C3 -1.59 1.31 0.52 -0.01 0.00 -0.01
C4 -0.79 0.25 0.38 0.04 0.01 0.02
C5 0.35 0.04 1.30 0.06 0.08 0.01
C6 0.83 -1.33 1.63 0.12 0.04 0.08
C7 1.70 -0.46 0.78 2.90 1.50 1.67
C8 1.82 -0.80 -0.67 0.24 0.09 -0.04
N9 2.88 -0.23 -1.30 -0.01 0.00 -0.06
O10 1.04 -1.53 -1.25 -0.01 0.03 0.10
H11 -3.82 1.14 -1.80 -0.01 0.00 0.00
H12 -3.18 -0.26 -0.90 0.00 0.01 0.00
H13 -2.11 0.67 -1.98 -0.02 0.00 0.01
H14 -1.44 2.05 1.30 0.00 0.00 0.00
H15 -0.94 -0.48 -0.40 -0.01 -0.02 -0.02
H16 0.45 0.78 2.08 -0.01 -0.01 0.01
H17 1.16 -1.54 2.64 -0.02 0.00 -0.01
H18 0.35 -2.15 1.11 0.02 -0.03 -0.02
H19 2.75 0.07 1.33 -3.28 -1.68 -1.76
H20 2.93 -0.33 -2.30 -0.01 -0.01 0.01
H21 3.41 0.50 -0.86 -0.01 -0.01 0.03

CC(=O)NCO[SiH2]c1ccco1:

atom x y z Fx Fy Fz
C1 -0.58 -1.10 -2.63 -0.01 0.01 0.03
C2 0.82 -0.99 -2.08 0.11 -0.06 -0.05
O3 1.69 -1.81 -2.33 -0.04 0.01 0.00
N4 1.05 0.13 -1.32 6.25 -4.43 -2.15
C5 2.27 0.29 -0.59 0.07 -0.05 -0.03
O6 2.22 -0.28 0.71 -0.01 0.00 -0.03
Si7 1.43 0.42 1.95 -0.03 0.03 0.02
C8 -0.41 0.46 1.70 -0.02 0.01 -0.03
C9 -1.44 -0.23 2.28 0.00 0.00 -0.01
C10 -2.65 0.21 1.66 -0.01 0.00 -0.01
C11 -2.28 1.14 0.75 0.05 -0.02 0.04
O12 -0.94 1.31 0.75 0.02 -0.03 0.00
H13 -0.56 -0.82 -3.68 0.00 0.01 -0.01
H14 -1.29 -0.47 -2.11 0.01 0.01 0.01
H15 -0.89 -2.14 -2.57 0.00 0.00 0.00
H16 0.36 0.61 -1.07 -6.39 4.50 2.21
H17 3.05 -0.23 -1.14 0.01 0.01 0.01
H18 2.50 1.35 -0.52 -0.01 0.01 0.00
H19 1.89 1.82 2.09 0.00 0.00 0.00
H20 1.68 -0.39 3.15 0.01 -0.01 0.00
H21 -1.34 -0.97 3.05 0.00 0.00 0.00
H22 -3.65 -0.11 1.87 0.00 -0.01 0.00
H23 -2.83 1.75 0.06 -0.02 0.02 -0.02

O=C(O)C(Cc1ccccc1)C(=O)O:

atom x y z Fx Fy Fz
O1 -2.73 -0.60 1.66 0.00 0.02 0.05
C2 -1.82 0.19 1.67 -0.02 -0.03 0.02
O3 -1.01 0.32 2.71 0.02 0.02 -0.01
C4 -1.58 1.07 0.43 -0.16 -0.16 -0.06
C5 -1.35 0.16 -0.80 -2.61 -2.20 -0.09
C6 -0.04 -0.57 -0.74 -0.14 -0.12 0.01
C7 1.08 -0.07 -1.40 -0.04 0.02 0.00
C8 2.31 -0.73 -1.31 -0.03 -0.02 0.02
C9 2.42 -1.89 -0.56 0.00 0.02 -0.01
C10 1.31 -2.40 0.10 -0.02 0.03 0.00
C11 0.08 -1.74 0.01 0.05 -0.04 0.02
C12 -0.48 2.09 0.55 0.06 -0.02 0.02
O13 0.30 2.22 1.46 -0.03 0.00 -0.04
O14 -0.45 2.90 -0.52 -0.01 0.00 0.00
H15 -0.34 1.00 2.51 -0.01 -0.02 0.01
H16 -2.51 1.62 0.27 0.02 -0.01 0.00
H17 -2.35 -0.67 -0.84 3.03 2.58 0.11
H18 -1.39 0.79 -1.69 -0.13 -0.10 -0.02
H19 0.99 0.83 -2.00 0.01 0.00 -0.01
H20 3.17 -0.33 -1.84 0.02 0.01 -0.01
H21 3.37 -2.40 -0.49 0.01 -0.01 0.00
H22 1.39 -3.30 0.68 0.00 -0.01 0.01
H23 -0.78 -2.14 0.52 0.00 0.01 -0.02
H24 0.28 3.52 -0.38 0.01 0.01 0.00

CC(=O)O[C@H]1C[C@H]1/C=C\c1ccccc1:

atom x y z Fx Fy Fz
C1 3.58 1.30 -1.49 -1.54 -5.56 -2.34
C2 2.09 1.19 -1.60 0.02 -0.14 -0.05
O3 1.29 1.94 -1.11 0.03 0.02 0.00
O4 1.74 0.12 -2.35 -0.03 0.01 0.00
C5 0.35 -0.10 -2.43 -0.02 0.02 -0.02
C6 -0.06 -1.49 -2.75 0.00 0.00 0.02
C7 -0.29 -0.94 -1.36 0.01 0.01 -0.03
C8 0.53 -1.45 -0.25 0.00 0.01 0.02
C9 0.28 -1.28 1.06 0.02 -0.04 0.01
C10 -0.80 -0.47 1.64 -0.02 0.03 0.00
C11 -1.15 0.78 1.12 0.00 -0.01 0.02
C12 -2.18 1.51 1.70 -0.01 0.03 -0.01
C13 -2.87 1.01 2.80 0.02 -0.02 0.01
C14 -2.51 -0.22 3.34 0.00 0.02 -0.01
C15 -1.48 -0.95 2.77 0.01 -0.01 -0.01
H16 3.81 2.15 -1.13 1.58 5.82 2.45
H17 4.05 1.15 -2.46 -0.03 -0.08 -0.02
H18 3.93 0.51 -0.82 -0.03 -0.07 -0.05
H19 -0.20 0.74 -2.83 0.01 -0.02 0.01
H20 -0.91 -1.63 -3.40 -0.01 0.00 -0.01
H21 0.74 -2.21 -2.85 0.02 -0.01 0.00
H22 -1.31 -0.65 -1.10 -0.01 0.00 0.00
H23 1.38 -2.06 -0.53 0.01 -0.01 0.00
H24 0.93 -1.80 1.76 -0.01 0.02 -0.02
H25 -0.60 1.19 0.29 0.00 0.00 0.00
H26 -2.44 2.48 1.30 0.01 -0.02 0.01
H27 -3.67 1.58 3.25 0.00 0.00 0.00
H28 -3.04 -0.61 4.20 0.00 0.00 0.01
H29 -1.20 -1.91 3.19 -0.01 0.01 0.00